# Proton affinities, calculated (isolated molecules, 298.15 K, ±0.5 kcal/mol)

## CSC1CCN(CO)C1

ion formed         atom  proton affinity (kcal/mol)
CSC1CC[NH+](CO)C1  N     230.0
C[SH+]C1CCN(CO)C1  S     205.1

## CSC1CCN(F)C1

ion formed        atom  proton affinity (kcal/mol)
CSC1CC[NH+](F)C1  N     209.8
C[SH+]C1CCN(F)C1  S     202.3

## CSC1CCN(N)C1

ion formed         atom  proton affinity (kcal/mol)
CSC1CC[NH+](N)C1   N     227.3
CSC1CCN([NH3+])C1  N     221.6
C[SH+]C1CCN(N)C1   S     203.2

## CSC1CCN(SC)C1

ion formed         atom  proton affinity (kcal/mol)
CSC1CC[NH+](SC)C1  N     224.9
CSC1CCN([SH+]C)C1  S     208.1
CSN1CCC([SH+]C)C1  S     203.4

## CSN1CCC(C)C1

ion formed        atom  proton affinity (kcal/mol)
CS[NH+]1CCC(C)C1  N     223.3
C[SH+]N1CCC(C)C1  S     207.9

## CSN1CCC(C=O)C1

ion formed          atom  proton affinity (kcal/mol)
CS[NH+]1CCC(C=O)C1  N     223.3
C[SH+]N1CCC(C=O)C1  S     209.6

## CSN1CCC(CO)C1

ion formed         atom  proton affinity (kcal/mol)
CS[NH+]1CCC(CO)C1  N     230.7
C[SH+]N1CCC(CO)C1  S     208.2

## CSN1CCC(Cl)C1

ion formed         atom  proton affinity (kcal/mol)
CS[NH+]1CCC(Cl)C1  N     218.7
C[SH+]N1CCC(Cl)C1  S     204.1

## CSN1CCC(F)C1

ion formed        atom  proton affinity (kcal/mol)
CS[NH+]1CCC(F)C1  N     218.3
C[SH+]N1CCC(F)C1  S     203.8

## CSN1CCC(N)C1

ion formed         atom  proton affinity (kcal/mol)
CS[NH+]1CCC(N)C1   N     228.0
CSN1CCC([NH3+])C1  N     224.3
C[SH+]N1CCC(N)C1   S     206.1

## ClN1CCC(Br)C1

ion formed         atom  proton affinity (kcal/mol)
Cl[NH+]1CCC(Br)C1  N     210.1

## FC(F)(F)C1CCNC1

ion formed            atom  proton affinity (kcal/mol)
FC(F)(F)C1CC[NH2+]C1  N     220.1